Bonds broken and formed (calculated, isolated molecules, 298.15 K, bond dissociation enthalpies in kcal/mol, ±0.7 kcal/mol)

CS(=O)(=O)COC(=O)C(O)c1ccccc1 + CCl -> CC(=O)OCS(C)(=O)=O + OC(Cl)c1ccccc1; broken C-C in CS(=O)(=O)COC(=O)C(O)c1ccccc1 80.8, C-Cl in CCl 83.6; formed C-C in CC(=O)OCS(C)(=O)=O 96.0, C-Cl in OC(Cl)c1ccccc1 71.1; ΔH 164.4 - 167.1 = -2.7 kcal/mol